# Computed proton affinities (gas phase, 298.15 K, machine-learned potential, ±0.02 eV)

## CSC1CCCCC1S

ion formed	atom	proton affinity (eV)
C[SH+]C1CCCCC1S	S	9.040

## FC1CCCCC1S

ion formed	atom	proton affinity (eV)
FC1CCCCC1[SH2+]	S	8.354

## N#CC1CCCCC1F

ion formed	atom	proton affinity (eV)
[NH+]#CC1CCCCC1F	N	8.334

## N#CC1CCCCC1N

ion formed	atom	proton affinity (eV)
N#CC1CCCCC1[NH3+]	N	9.343
[NH+]#CC1CCCCC1N	N	8.612

## NC1CCCCC1C=O

ion formed	atom	proton affinity (eV)
[NH3+]C1CCCCC1C=O	N	9.818

## NC1CCCCC1CO

ion formed	atom	proton affinity (eV)
[NH3+]C1CCCCC1CO	N	10.027

## NC1CCCCC1F

ion formed	atom	proton affinity (eV)
[NH3+]C1CCCCC1F	N	9.546

## NC1CCCCC1N

ion formed	atom	proton affinity (eV)
NC1CCCCC1[NH3+]	N	10.023

## NC1CCCCC1S

ion formed	atom	proton affinity (eV)
[NH3+]C1CCCCC1S	N	9.720